**Computed isomers of C13H18FN (gas phase, 298.15 K, machine-learned potential, ±0.2 kcal/mol)**

{"isomer": "CN(C)[C@@H]1CC[C@@H](c2ccc(F)cc2)C1", "delta_h_relative_to_the_lowest_isomer_listed_kcal_per_mol": 0.0}
{"isomer": "CN(C)[C@@H]1CC[C@H](c2ccc(F)cc2)C1", "delta_h_relative_to_the_lowest_isomer_listed_kcal_per_mol": 0.4}